## Calculated bond dissociation enthalpy by substituent (isolated molecules, 298.15 K, machine-learned potential, ±0.5 kcal/mol)

| substituent | molecule | product | bond dissociation enthalpy (kcal/mol) |
| --- | --- | --- | --- |
| phosphonooxy | CC(=O)OCNC(=O)COP(=O)(O)O | CC(=O)O[CH]NC(=O)COP(=O)(O)O + [H] | 98.6 |
| ethyl | CCCC(=O)NCOC(C)=O | CCCC(=O)N[CH]OC(C)=O + [H] | 98.1 |
| acetyl | CC(=O)CC(=O)NCOC(C)=O | CC(=O)CC(=O)N[CH]OC(C)=O + [H] | 97.6 |
| cyano | CC(=O)OCNC(=O)CC#N | CC(=O)O[CH]NC(=O)CC#N + [H] | 98.5 |
| vinyl | C=CCC(=O)NCOC(C)=O | C=CCC(=O)N[CH]OC(C)=O + [H] | 98.2 |
| trifluoromethyl | CC(=O)OCNC(=O)CC(F)(F)F | CC(=O)O[CH]NC(=O)CC(F)(F)F + [H] | 98.5 |
| mercapto | CC(=O)OCNC(=O)CS | CC(=O)O[CH]NC(=O)CS + [H] | 98.2 |
| acetamido | CC(=O)NCC(=O)NCOC(C)=O | CC(=O)NCC(=O)N[CH]OC(C)=O + [H] | 98.5 |
| tert-butyl | CC(=O)OCNC(=O)CC(C)(C)C | CC(=O)O[CH]NC(=O)CC(C)(C)C + [H] | 97.7 |
| acetoxy | CC(=O)OCNC(=O)COC(C)=O | CC(=O)O[CH]NC(=O)COC(C)=O + [H] | 98.3 |
| carboxy | CC(=O)OCNC(=O)CC(=O)O | CC(=O)O[CH]NC(=O)CC(=O)O + [H] | 98.5 |
| methyl | CCC(=O)NCOC(C)=O | CCC(=O)N[CH]OC(C)=O + [H] | 98.2 |
| methoxycarbonyl | COC(=O)CC(=O)NCOC(C)=O | COC(=O)CC(=O)N[CH]OC(C)=O + [H] | 98.4 |
| 4-nitrophenyl | CC(=O)OCNC(=O)Cc1ccc([N+](=O)[O-])cc1 | CC(=O)O[CH]NC(=O)Cc1ccc([N+](=O)[O-])cc1 + [H] | 99.0 |
| phenyl | CC(=O)OCNC(=O)Cc1ccccc1 | CC(=O)O[CH]NC(=O)Cc1ccccc1 + [H] | 98.9 |
| 4-fluorophenyl | CC(=O)OCNC(=O)Cc1ccc(F)cc1 | CC(=O)O[CH]NC(=O)Cc1ccc(F)cc1 + [H] | 99.0 |
| sulfooxy | CC(=O)OCNC(=O)COS(=O)(=O)O | CC(=O)O[CH]NC(=O)COS(=O)(=O)O + [H] | 98.9 |
| amino | CC(=O)OCNC(=O)CN | CC(=O)O[CH]NC(=O)CN + [H] | 98.1 |
| methoxy | COCC(=O)NCOC(C)=O | COCC(=O)N[CH]OC(C)=O + [H] | 98.5 |
| formyl | CC(=O)OCNC(=O)CC=O | CC(=O)O[CH]NC(=O)CC=O + [H] | 97.4 |
| carbamoyl | CC(=O)OCNC(=O)CC(N)=O | CC(=O)O[CH]NC(=O)CC(N)=O + [H] | 98.6 |
| allyl | C=CCCC(=O)NCOC(C)=O | C=CCCC(=O)N[CH]OC(C)=O + [H] | 98.4 |
| bromo | CC(=O)OCNC(=O)CBr | CC(=O)O[CH]NC(=O)CBr + [H] | 98.7 |
| aminomethyl | CC(=O)OCNC(=O)CCN | CC(=O)O[CH]NC(=O)CCN + [H] | 98.2 |
| azido | CC(=O)OCNC(=O)CN=[N+]=[N-] | CC(=O)O[CH]NC(=O)CN=[N+]=[N-] + [H] | 98.3 |
| H | CC(=O)NCOC(C)=O | CC(=O)N[CH]OC(C)=O + [H] | 98.2 |
| isopropyl | CC(=O)OCNC(=O)CC(C)C | CC(=O)O[CH]NC(=O)CC(C)C + [H] | 98.4 |
| nitro | CC(=O)OCNC(=O)C[N+](=O)[O-] | CC(=O)O[CH]NC(=O)C[N+](=O)[O-] + [H] | 98.6 |
| ethynyl | C#CCC(=O)NCOC(C)=O | C#CCC(=O)N[CH]OC(C)=O + [H] | 98.2 |
| benzyl | CC(=O)OCNC(=O)CCc1ccccc1 | CC(=O)O[CH]NC(=O)CCc1ccccc1 + [H] | 100.4 |
| methylthio | CSCC(=O)NCOC(C)=O | CSCC(=O)N[CH]OC(C)=O + [H] | 96.8 |
| fluoro | CC(=O)OCNC(=O)CF | CC(=O)O[CH]NC(=O)CF + [H] | 98.5 |
| methylsulfonyl | CC(=O)OCNC(=O)CS(C)(=O)=O | CC(=O)O[CH]NC(=O)CS(C)(=O)=O + [H] | 98.9 |
| chloro | CC(=O)OCNC(=O)CCl | CC(=O)O[CH]NC(=O)CCl + [H] | 98.7 |
| hydroxymethyl | CC(=O)OCNC(=O)CCO | CC(=O)O[CH]NC(=O)CCO + [H] | 98.4 |
| propynyl | CC#CCC(=O)NCOC(C)=O | CC#CCC(=O)N[CH]OC(C)=O + [H] | 97.9 |
| dimethoxyphosphoryl | COP(=O)(CC(=O)NCOC(C)=O)OC | COP(=O)(CC(=O)N[CH]OC(C)=O)OC + [H] | 99.0 |
| hydroxy | CC(=O)OCNC(=O)CO | CC(=O)O[CH]NC(=O)CO + [H] | 98.6 |
| dimethylamino | CC(=O)OCNC(=O)CN(C)C | CC(=O)O[CH]NC(=O)CN(C)C + [H] | 98.3 |
| diazomethyl | CC(=O)OCNC(=O)CC=[N+]=[N-] | CC(=O)O[CH]NC(=O)CC=[N+]=[N-] + [H] | 100.1 |

| substituent | molecule | product | bond dissociation enthalpy (kcal/mol) |
| --- | --- | --- | --- |
| ethynyl | C#Cc1ccc(Cl)nc1 | C#Cc1c[c]c(Cl)nc1 + [H] | 114.6 |
| methylsulfonyl | CS(=O)(=O)c1ccc(Cl)nc1 | CS(=O)(=O)c1c[c]c(Cl)nc1 + [H] | 115.0 |
| aminomethyl | NCc1ccc(Cl)nc1 | NCc1c[c]c(Cl)nc1 + [H] | 114.2 |
| cyano | N#Cc1ccc(Cl)nc1 | N#Cc1c[c]c(Cl)nc1 + [H] | 115.1 |
| amino | Nc1ccc(Cl)nc1 | Nc1c[c]c(Cl)nc1 + [H] | 114.1 |
| mercapto | Sc1ccc(Cl)nc1 | Sc1c[c]c(Cl)nc1 + [H] | 114.5 |
| benzyl | Clc1ccc(Cc2ccccc2)cn1 | Clc1[c]cc(Cc2ccccc2)cn1 + [H] | 114.2 |
| bromo | Clc1ccc(Br)cn1 | Clc1[c]cc(Br)cn1 + [H] | 114.4 |
| methylthio | CSc1ccc(Cl)nc1 | CSc1c[c]c(Cl)nc1 + [H] | 114.3 |
| fluoro | Fc1ccc(Cl)nc1 | Fc1c[c]c(Cl)nc1 + [H] | 114.4 |
| methoxycarbonyl | COC(=O)c1ccc(Cl)nc1 | COC(=O)c1c[c]c(Cl)nc1 + [H] | 114.8 |
| vinyl | C=Cc1ccc(Cl)nc1 | C=Cc1c[c]c(Cl)nc1 + [H] | 114.4 |
| hydroxy | Oc1ccc(Cl)nc1 | Oc1c[c]c(Cl)nc1 + [H] | 114.3 |
| phenyl | Clc1ccc(-c2ccccc2)cn1 | Clc1[c]cc(-c2ccccc2)cn1 + [H] | 114.3 |
| H | Clc1ccccn1 (2-chloropyridine) | Clc1[c]cccn1 + [H] | 114.5 |
| acetyl | CC(=O)c1ccc(Cl)nc1 | CC(=O)c1c[c]c(Cl)nc1 + [H] | 114.6 |
| hydroxymethyl | OCc1ccc(Cl)nc1 | OCc1c[c]c(Cl)nc1 + [H] | 114.4 |
| methoxy | COc1ccc(Cl)nc1 | COc1c[c]c(Cl)nc1 + [H] | 114.1 |
| carboxy | O=C(O)c1ccc(Cl)nc1 | O=C(O)c1c[c]c(Cl)nc1 + [H] | 114.9 |
| acetamido | CC(=O)Nc1ccc(Cl)nc1 | CC(=O)Nc1c[c]c(Cl)nc1 + [H] | 114.3 |
| cyclopropyl | Clc1ccc(C2CC2)cn1 | Clc1[c]cc(C2CC2)cn1 + [H] | 114.2 |
| carbamoyl | NC(=O)c1ccc(Cl)nc1 | NC(=O)c1c[c]c(Cl)nc1 + [H] | 114.8 |
| nitro | O=[N+]([O-])c1ccc(Cl)nc1 | O=[N+]([O-])c1c[c]c(Cl)nc1 + [H] | 115.2 |
| acetoxy | CC(=O)Oc1ccc(Cl)nc1 | CC(=O)Oc1c[c]c(Cl)nc1 + [H] | 114.4 |
| dimethylamino | CN(C)c1ccc(Cl)nc1 | CN(C)c1c[c]c(Cl)nc1 + [H] | 113.8 |
| tert-butyl | CC(C)(C)c1ccc(Cl)nc1 | CC(C)(C)c1c[c]c(Cl)nc1 + [H] | 114.0 |
| chloro | Clc1ccc(Cl)nc1 | Clc1c[c]c(Cl)nc1 + [H] | 114.5 |
| ethyl | CCc1ccc(Cl)nc1 | CCc1c[c]c(Cl)nc1 + [H] | 114.2 |
| trifluoromethyl | FC(F)(F)c1ccc(Cl)nc1 | FC(F)(F)c1c[c]c(Cl)nc1 + [H] | 115.1 |
| formyl | O=Cc1ccc(Cl)nc1 | O=Cc1c[c]c(Cl)nc1 + [H] | 114.8 |
| methyl | Cc1ccc(Cl)nc1 | Cc1c[c]c(Cl)nc1 + [H] | 114.2 |
| isopropyl | CC(C)c1ccc(Cl)nc1 | CC(C)c1c[c]c(Cl)nc1 + [H] | 114.1 |